# Bonds broken and formed, computed (isolated molecules, 298.15 K, bond dissociation enthalpies in kJ/mol, from a machine-learned potential, ±2 kJ/mol)

CS(=O)(=O)C1COC(CN)C1 + chloromethane, CCl -> methane, C + CS(=O)(=O)C1COC(CN)C1Cl
Broken: H-C in CS(=O)(=O)C1COC(CN)C1 412.2, C-Cl in chloromethane, CCl 349.7
Formed: H-C in methane, C 438.0, C-Cl in CS(=O)(=O)C1COC(CN)C1Cl 340.6
ΔH = 761.9 - 778.6 = -16.7 kJ/mol